# Calculated enthalpies of isomers (isolated molecules, 298.15 K)

## C9H17NO (±0.009 eV)

| isomer | ΔH relative to the lowest isomer listed (eV) |
| --- | --- |
| OC[C@@H]1CCC[C@H]2CNC[C@H]12 | 0.122 |
| OC[C@@H]1CCC[C@@H]2CNC[C@H]12 | 0.032 |
| OC[C@@H]1CCC[C@H]2CNC[C@@H]12 | 0.022 |
| OC[C@@H]1CCC[C@@H]2CNC[C@@H]12 | 0.000 |

## C15H26N2O2 (±0.013 eV)

| isomer | ΔH relative to the lowest isomer listed (eV) |
| --- | --- |
| C1CC[C@@H]2[C@@H](C1)CON2CO[C@@H]1NC[C@@H]2CCC[C@H]21 | 0.560 |
| C1CC[C@@H]2[C@@H](C1)CON2CO[C@H]1NC[C@H]2CCC[C@@H]21 | 0.500 |
| C1CC[C@@H]2[C@@H](C1)CON2CO[C@@H]1NC[C@@H]2CCC[C@@H]21 | 0.159 |
| C1CC[C@@H]2[C@@H](C1)CON2CO[C@@H]1NC[C@H]2CCC[C@H]21 | 0.000 |

## C6H10O3S (±0.02 eV)

| isomer | ΔH relative to the lowest isomer listed (eV) |
| --- | --- |
| COCC=C=CS(C)(=O)=O | 2.902 |
| COC=C=CCS(C)(=O)=O | 2.746 |
| C[S@@](=O)/C=C(\O)C[C@@H]1CO1 | 2.488 |
| COCC(=O)/C=C/[S@@](C)=O | 2.406 |
| C[S@@](=O)CC(=O)/C=C/CO | 1.820 |
| C=C/C=C(\O)CS(C)(=O)=O | 1.332 |
| CCC(=O)/C=C/S(C)(=O)=O | 1.237 |
| COCOC(=O)/C=C\SC | 1.068 |
| CC(=O)/C=C(\O)C[S@@](C)=O | 0.944 |
| O=C(/C=C/CCO)OCS | 0.795 |
| CS/C=C(\O)COC(C)=O | 0.467 |
| CS/C=C(\O)CCC(=O)O | 0.000 |

## C12H9NO (±0.01 eV)

| isomer | ΔH relative to the lowest isomer listed (eV) |
| --- | --- |
| N#Cc1ccc([C@@H]2C=C2[C@H]2CO2)cc1 | 0.026 |
| N#Cc1ccc([C@@H]2C=C2[C@@H]2CO2)cc1 | 0.000 |

## C10H18O2 (±0.01 eV)

| isomer | ΔH relative to the lowest isomer listed (eV) |
| --- | --- |
| C1CC[C@@H]2OCCCO[C@@H]2CC1 | 0.073 |
| C1CC[C@@H]2OCCCO[C@H]2CC1 | 0.000 |

## C7H7F3O2 (±0.01 eV)

| isomer | ΔH relative to the lowest isomer listed (eV) |
| --- | --- |
| C=C/C(O)=C\C(=O)CC(F)(F)F | 0.439 |
| C=C/C(O)=C/C(=O)CC(F)(F)F | 0.000 |

## C8H12BrFO (±0.009 eV)

| isomer | ΔH relative to the lowest isomer listed (eV) |
| --- | --- |
| F/C=C\[C@@H]1CCCCO[C@H]1Br | 0.129 |
| F/C=C/[C@@H]1CCCCO[C@@H]1Br | 0.112 |
| F/C=C\[C@@H]1CCCCO[C@@H]1Br | 0.082 |
| F/C=C/[C@@H]1CCCCO[C@H]1Br | 0.000 |

## C15H14O3 (±0.012 eV)

| isomer | ΔH relative to the lowest isomer listed (eV) |
| --- | --- |
| O=C(/C=C(/O)Cc1ccccc1)Cc1ccco1 | 0.448 |
| O=C(/C=C(\O)Cc1ccccc1)Cc1ccco1 | 0.000 |